Conformers (computed, isolated molecules, atoms numbered as in the SMILES, hydrogens last, from a machine-learned potential, ±0.1 kcal/mol):

CP(C)[C@H]1C[C@H]2CCCCC[C@H]2S[C@]2(C(N)=O)CCC[C@H]12:

| conformer | shape | relative energy (kcal/mol) |
| --- | --- | --- |
| 1 | C1-P2-C4-C5 54°; S13-C14-C15-N16 -63°; C14-C15-N16-H43 170° | 0.00 |
| 2 | C1-P2-C4-C5 57°; S13-C14-C15-N16 -63°; C14-C15-N16-H43 21° | 1.01 |
| 3 | C1-P2-C4-C5 157°; S13-C14-C15-N16 -62°; C14-C15-N16-H43 170° | 1.22 |
| 4 | C1-P2-C4-C5 -47°; S13-C14-C15-N16 -56°; C14-C15-N16-H43 18° | 1.70 |

CP(C)[C@H]1C[C@@H]2CCCCC[C@H]2S[C@@]2(C(N)=O)CCC[C@@H]12:

| conformer | shape | relative energy (kcal/mol) |
| --- | --- | --- |
| 1 | C1-P2-C4-C5 155°; S13-C14-C15-N16 7°; C14-C15-N16-H43 172° | 0.00 |
| 2 | C1-P2-C4-C5 64°; S13-C14-C15-N16 45°; C14-C15-N16-H43 -17° | 1.51 |
| 3 | C1-P2-C4-C5 -37°; S13-C14-C15-N16 46°; C14-C15-N16-H43 -17° | 1.78 |
| 4 | C1-P2-C4-C5 61°; S13-C14-C15-N16 -49°; C14-C15-N16-H43 26° | 4.03 |
| 5 | C1-P2-C4-C5 59°; S13-C14-C15-N16 -137°; C14-C15-N16-H43 -8° | 4.86 |

CP(C)[C@H]1C[C@H]2CCCCN[C@H]2C1:

| conformer | shape | relative energy (kcal/mol) |
| --- | --- | --- |
| 1 | C1-P2-C4-C5 73° | 0.00 |
| 2 | C1-P2-C4-C5 -44° | 1.14 |
| 3 | C1-P2-C4-C5 171° | 2.18 |
| 4 | C1-P2-C4-C5 -51° | 2.28 |
| 5 | C1-P2-C4-C5 172° | 2.62 |

CP(C)[C@H]1C[C@@H]2CCCCN[C@H]2C1:

| conformer | shape | relative energy (kcal/mol) |
| --- | --- | --- |
| 1 | C1-P2-C4-C5 172° | 0.00 |
| 2 | C1-P2-C4-C5 70° | 0.17 |
| 3 | C1-P2-C4-C5 57° | 0.59 |
| 4 | C1-P2-C4-C5 -66° | 1.50 |
| 5 | C1-P2-C4-C5 47° | 1.52 |

CP(C)[C@H]1C[C@@H]2CCCCN[C@@H]2C1:

| conformer | shape | relative energy (kcal/mol) |
| --- | --- | --- |
| 1 | C1-P2-C4-C5 69° | 0.00 |
| 2 | C1-P2-C4-C5 -53° | 1.36 |
| 3 | C1-P2-C4-C5 -46° | 1.36 |
| 4 | C1-P2-C4-C5 -168° | 1.63 |
| 5 | C1-P2-C4-C5 73° | 1.64 |

CP(C)[C@H]1C[C@H]2CCCOO[C@]2(C(N)=O)C1:

| conformer | shape | relative energy (kcal/mol) |
| --- | --- | --- |
| 1 | C1-P2-C4-C5 -76°; O11-C12-C13-N14 -27°; C12-C13-N14-H33 21° | 0.00 |
| 2 | C1-P2-C4-C5 47°; O11-C12-C13-N14 -26°; C12-C13-N14-H33 175° | 0.32 |
| 3 | C1-P2-C4-C5 -178°; O11-C12-C13-N14 -31°; C12-C13-N14-H33 24° | 0.35 |
| 4 | C1-P2-C4-C5 69°; O11-C12-C13-N14 -32°; C12-C13-N14-H33 24° | 0.47 |
| 5 | C1-P2-C4-C5 48°; O11-C12-C13-N14 -31°; C12-C13-N14-H33 175° | 0.68 |